Isomers (computed, gas phase, 298.15 K)

C10H10O4 (±0.03 eV):

isomer: relative enthalpy (eV)
- CC(=O)C(=O)CCC(=O)c1ccco1: 1.018
- COc1ccc(C(=O)CC(=O)O)cc1: 0.000
- CC(=O)Oc1cccc(OCC=O)c1: 0.772

C13H23NS2 (±0.03 eV):

- CC(C)[C@H]1SCC[C@@H](/C=N/C2CCCC2)S1: 0.000
- C1CNCC[C@]23CSCC[C@@H]2SCC[C@@H]3C1: 0.132
- C=C[C@H]1C[C@H]2SCN[C@@H](C(C)(C)C)[C@@H]2CS1: 0.276

C9H12N2 (±0.02 eV):

- NCc1cccc2c1C[C@H]2N: 1.175
- c1[nH]nc2c1[C@H]1CCCC[C@@H]21: 2.184
- NCc1cccc2c1NCC2: 0.000
- c1nc2c([nH]1)[C@H]1CC[C@H]1CC2: 0.465
- c1n[nH]c2c1C[C@H]1CC[C@H]1C2: 1.190
- c1cc2c(cn1)CCNCC2: 0.247

C7H9F3O (±0.009 eV):

- C=C(C)[C@H](O)/C=C/C(F)(F)F: 0.000
- C=C(C)[C@H](O)/C=C\C(F)(F)F: 0.144

C15H24ClN3O (±0.013 eV):

- CCO[C@H]1CCC[C@]1(Cl)NCc1ccnc(N(C)C)c1: 0.016
- CCO[C@H]1CCC[C@@]1(Cl)NCc1ccnc(N(C)C)c1: 0.000

C12H13OPS (±0.03 eV):

- COc1ccc(C[P@H]c2cccs2)cc1: 0.172
- CP(C)c1ccc(Oc2ccccc2)s1: 0.000

C4H7F3N2O2 (±0.009 eV):

- NC/C(COC(F)(F)F)=N/O: 0.019
- NC/C(COC(F)(F)F)=N\O: 0.000

C6H9F3N2 (±0.009 eV):

- CN(C)/N=C\C=C/C(F)(F)F: 0.361
- CN(C)/N=C\C=C\C(F)(F)F: 0.257
- CN(C)/N=C/C=C/C(F)(F)F: 0.000
- CN(C)/N=C/C=C\C(F)(F)F: 0.070